## Computed bond strengths (gas phase, 298.15 K, ±0.5 kcal/mol)

### COC(=O)C=CC1CC1C

bond: radicals formed; bond dissociation enthalpy (kcal/mol)
C-O: [CH3] + CC1CC1C=CC([O])=O; 87.4
C-H: COC(=O)C=C[C]1CC1C + [H]; 93.2
C-C: COC(=O)C=CC1[CH]C1 + [CH3]; 97.5
C-H: [CH2]C1CC1C=CC(=O)OC + [H]; 98.2
C-H: [CH2]OC(=O)C=CC1CC1C + [H]; 99.0
C-O: C[O] + CC1CC1C=C[C]=O; 100.4
C-H: COC(=O)C=CC1C[C]1C + [H]; 106.3
C-C: CO[C]=O + [CH]=CC1CC1C; 107.9
C-H: COC(=O)C=CC1[CH]C1C + [H]; 108.8
C-H: COC(=O)C=[C]C1CC1C + [H]; 109.0
C-H: COC(=O)[C]=CC1CC1C + [H]; 112.6
C-C: [CH]=CC(=O)OC + CC1[CH]C1; 113.1

### COC(=O)CC(C)C

C-C: [CH2]C(=O)OC + C[CH]C; 84.7
C-O: [CH3] + CC(C)CC([O])=O; 87.4
C-C: C[CH]CC(=O)OC + [CH3]; 88.9
C-C: CO[C]=O + [CH2]C(C)C; 94.2
C-H: COC(=O)[CH]C(C)C + [H]; 94.5
C-H: COC(=O)C[C](C)C + [H]; 97.1
C-H: [CH2]OC(=O)CC(C)C + [H]; 99.3
C-O: C[O] + CC(C)C[C]=O; 100.2
C-H: [CH2]C(C)CC(=O)OC + [H]; 101.9

### CC(=Cc1ccc(F)cc1)S(C)(=O)=O

C-S: CC(=Cc1ccc(F)cc1)[S](=O)=O + [CH3]; 71.2
C-S: C[C]=Cc1ccc(F)cc1 + C[S](=O)=O; 77.9
C-H: [CH2]C(=Cc1ccc(F)cc1)S(C)(=O)=O + [H]; 86.0
C-C: [CH3] + CS(=O)(=O)[C]=Cc1ccc(F)cc1; 101.7
C-H: CC(=[C]c1ccc(F)cc1)S(C)(=O)=O + [H]; 102.5
C-H: [CH2]S(=O)(=O)C(C)=Cc1ccc(F)cc1 + [H]; 103.9
C-H: CC(=Cc1[c]cc(F)cc1)S(C)(=O)=O + [H]; 111.3
C-H: CC(=Cc1c[c]c(F)cc1)S(C)(=O)=O + [H]; 115.4
C-C: [CH]=C(C)S(C)(=O)=O + Fc1cc[c]cc1; 116.2
C-F: CC(=Cc1cc[c]cc1)S(C)(=O)=O + [F]; 126.4

### COc1cccc(C(N)=O)c1

C-O: [CH3] + NC(=O)c1cccc([O])c1; 66.2
C-N: COc1cccc([C]=O)c1 + [NH2]; 98.1
C-H: [CH2]Oc1cccc(C(N)=O)c1 + [H]; 98.2
C-C: COc1c[c]ccc1 + N[C]=O; 100.9
C-O: C[O] + NC(=O)c1c[c]ccc1; 102.7
N-H: COc1cccc(C([NH])=O)c1 + [H]; 110.5
C-H: COc1cc[c]c(C(N)=O)c1 + [H]; 111.8
C-H: COc1[c]c(C(N)=O)ccc1 + [H]; 111.9
C-H: COc1c[c]cc(C(N)=O)c1 + [H]; 112.8
C-H: COc1[c]ccc(C(N)=O)c1 + [H]; 113.5

### CC(C)CNc1cccc(N)c1

C-N: [CH2]C(C)C + [NH]c1cccc(N)c1; 73.4
C-C: C[CH]C + [CH2]Nc1cccc(N)c1; 79.3
N-H: CC(C)C[N]c1cccc(N)c1 + [H]; 87.7
C-C: [CH3] + C[CH]CNc1cccc(N)c1; 88.9
N-H: CC(C)CNc1cccc([NH])c1 + [H]; 90.4
C-H: CC(C)[CH]Nc1cccc(N)c1 + [H]; 91.2
C-H: C[C](C)CNc1cccc(N)c1 + [H]; 97.6
C-N: CC(C)C[NH] + Nc1c[c]ccc1; 100.1
C-H: [CH2]C(C)CNc1cccc(N)c1 + [H]; 101.5
C-N: CC(C)CNc1c[c]ccc1 + [NH2]; 103.8
C-H: CC(C)CNc1c[c]cc(N)c1 + [H]; 112.2
C-H: CC(C)CNc1[c]c(N)ccc1 + [H]; 113.0
C-H: CC(C)CNc1[c]ccc(N)c1 + [H]; 113.4
C-H: CC(C)CNc1cc[c]c(N)c1 + [H]; 114.3

### C=C(C)c1ccc(CC#N)[nH]1

C-H: C=C(C)c1ccc([CH]C#N)[nH]1 + [H]; 75.1
N-H: C=C(C)C1=CC=C(CC#N)[N]1 + [H]; 85.3
C-H: [CH2]C(=C)c1ccc(CC#N)[nH]1 + [H]; 88.8
C-C: C=[C]c1ccc(CC#N)[nH]1 + [CH3]; 94.3
C-C: C=C(C)c1cc[c][nH]1 + [CH2]C#N; 101.6
C-C: [CH2]c1ccc(C(=C)C)[nH]1 + [C]#N; 101.8
C-H: [CH]=C(C)c1ccc(CC#N)[nH]1 + [H]; 110.4
C-H: C=C(C)c1[c]cc(CC#N)[nH]1 + [H]; 118.1
C-H: C=C(C)c1c[c]c(CC#N)[nH]1 + [H]; 118.4
C-C: C=[C]C + N#CCc1cc[c][nH]1; 122.1